Calculated positions (Å), relaxed molecules. Atoms in the order of the SMILES, hydrogens last

## COc1ccc([C@H](F)CC(C)C)cc1

{"atoms": ["C", "O", "C", "C", "C", "C", "C", "F", "C", "C", "C", "C", "C", "C", "H", "H", "H", "H", "H", "H", "H", "H", "H", "H", "H", "H", "H", "H", "H", "H", "H"],
 "positions": [[-2.256, 4.189, -1.163], [-2.368, 2.916, -1.769], [-1.387, 2.017, -1.495], [-0.293, 2.268, -0.675], [0.653, 1.263, -0.474], [0.519, 0.014, -1.062], [1.51, -1.077, -0.788], [1.894, -1.663, -2.0], [0.961, -2.187, 0.089], [0.538, -1.744, 1.488], [-0.13, -2.907, 2.213], [1.716, -1.223, 2.305], [-0.587, -0.222, -1.884], [-1.527, 0.766, -2.105], [-2.276, 4.111, -0.074], [-1.339, 4.694, -1.471], [-3.114, 4.758, -1.502], [-0.16, 3.227, -0.199], [1.51, 1.468, 0.156], [2.417, -0.65, -0.356], [1.724, -2.966, 0.169], [0.105, -2.623, -0.43], [-0.194, -0.939, 1.384], [0.565, -3.742, 2.32], [-0.455, -2.611, 3.211], [-1.002, -3.264, 1.664], [1.398, -0.968, 3.316], [2.162, -0.332, 1.865], [2.494, -1.985, 2.381], [-0.697, -1.184, -2.366], [-2.38, 0.596, -2.745]]}

Bonds of each atom but hydrogen, with their lengths:
C1: O2 1.414, H15 1.092, H16 1.091, H17 1.084
O2: C1 1.414, C3 1.359
C3: O2 1.359, C4 1.390, C14 1.399
C4: C3 1.390, C5 1.395, H18 1.079
C5: C4 1.395, C6 1.387, H19 1.083
C6: C5 1.387, C7 1.499, C13 1.398
C7: C6 1.499, F8 1.400, C9 1.517, H20 1.092
F8: C7 1.400
C9: C7 1.517, C10 1.527, H21 1.093, H22 1.092
C10: C9 1.527, C11 1.525, C12 1.525, H23 1.093
C11: C10 1.525, H24 1.092, H25 1.091, H26 1.091
C12: C10 1.525, H27 1.090, H28 1.089, H29 1.092
C13: C6 1.398, C14 1.382, H30 1.082
C14: C3 1.399, C13 1.382, H31 1.080

Aromatic bonds: C3:C4, C3:C14, C4:C5, C5:C6, C6:C13, C13:C14

## O=[N+]([O-])[C@H](O)Cl

{"atoms": ["O", "N", "O", "C", "O", "Cl", "H", "H"],
 "positions": [[1.436, 0.586, -0.757], [0.404, -0.044, -0.915], [0.034, -0.605, -1.923], [-0.507, -0.144, 0.306], [-0.39, 0.962, 1.064], [-0.014, -1.645, 1.125], [-1.517, -0.265, -0.061], [0.552, 1.155, 1.161]]}

Bonds of each atom but hydrogen, with their lengths:
O1: N2 1.219
N2: O1 1.219, O3 1.211, C4 1.527
O3: N2 1.211
C4: N2 1.527, O5 1.346, Cl6 1.780, H7 1.081
O5: C4 1.346, H8 0.966
Cl6: C4 1.780

Double bond: O1=N2

## C=C[C@H]1CCC=C[C@@H]1C(C)(C)C

{"atoms": ["C", "C", "C", "C", "C", "C", "C", "C", "C", "C", "C", "C", "H", "H", "H", "H", "H", "H", "H", "H", "H", "H", "H", "H", "H", "H", "H", "H", "H", "H", "H", "H"],
 "positions": [[1.819, -0.481, -2.948], [1.738, -0.101, -1.674], [0.698, -0.591, -0.707], [1.336, -1.517, 0.339], [2.351, -0.786, 1.206], [1.803, 0.524, 1.682], [0.744, 1.125, 1.133], [-0.019, 0.619, -0.063], [-1.539, 0.418, 0.206], [-2.103, 1.661, 0.899], [-1.825, -0.798, 1.083], [-2.272, 0.261, -1.128], [2.587, -0.097, -3.604], [1.113, -1.187, -3.368], [2.457, 0.615, -1.286], [-0.024, -1.178, -1.277], [0.559, -1.925, 0.983], [1.81, -2.356, -0.173], [3.278, -0.611, 0.651], [2.628, -1.405, 2.062], [2.31, 1.013, 2.506], [0.433, 2.08, 1.537], [0.014, 1.43, -0.803], [-1.738, 1.753, 1.921], [-3.191, 1.599, 0.939], [-1.838, 2.569, 0.355], [-1.27, -0.747, 2.021], [-2.889, -0.838, 1.322], [-1.566, -1.729, 0.578], [-1.938, -0.614, -1.684], [-2.12, 1.14, -1.758], [-3.343, 0.153, -0.954]]}

Bonds of each atom but hydrogen, with their lengths:
C1: C2 1.332, H13 1.081, H14 1.083
C2: C1 1.332, C3 1.502, H15 1.086
C3: C2 1.502, C4 1.536, C8 1.547, H16 1.091
C4: C3 1.536, C5 1.522, H17 1.089, H18 1.091
C5: C4 1.522, C6 1.498, H19 1.095, H20 1.092
C6: C5 1.498, C7 1.336, H21 1.084
C7: C6 1.336, C8 1.506, H22 1.083
C8: C3 1.547, C7 1.506, C9 1.557, H23 1.098
C9: C8 1.557, C10 1.531, C11 1.526, C12 1.530
C10: C9 1.531, H24 1.089, H25 1.090, H26 1.091
C11: C9 1.526, H27 1.091, H28 1.091, H29 1.090
C12: C9 1.530, H30 1.089, H31 1.092, H32 1.090

Double bonds: C1=C2, C6=C7

## NCc1ccc(O[N+](=O)[O-])cc1

{"atoms": ["N", "C", "C", "C", "C", "C", "O", "N", "O", "O", "C", "C", "H", "H", "H", "H", "H", "H", "H", "H"],
 "positions": [[2.569, -0.14, 2.012], [2.387, -0.711, 0.68], [1.062, -0.296, 0.09], [0.32, -1.194, -0.673], [-0.889, -0.816, -1.245], [-1.345, 0.474, -1.041], [-2.524, 0.878, -1.669], [-3.692, 0.722, -0.832], [-4.689, 1.061, -1.393], [-3.521, 0.292, 0.273], [-0.63, 1.39, -0.284], [0.576, 0.999, 0.28], [1.9, -0.54, 2.656], [3.49, -0.361, 2.365], [3.192, -0.329, 0.049], [2.451, -1.804, 0.652], [0.687, -2.202, -0.818], [-1.476, -1.504, -1.836], [-1.018, 2.389, -0.147], [1.147, 1.689, 0.882]]}

Bonds of each atom but hydrogen, with their lengths:
N1: C2 1.461, H13 1.011, H14 1.011
C2: N1 1.461, C3 1.509, H15 1.092, H16 1.095
C3: C2 1.509, C4 1.393, C12 1.396
C4: C3 1.393, C5 1.390, H17 1.082
C5: C4 1.390, C6 1.383, H18 1.080
C6: C5 1.383, O7 1.396, C11 1.387
O7: C6 1.396, N8 1.445
N8: O7 1.445, O9 1.193, O10 1.198
O9: N8 1.193
O10: N8 1.198
C11: C6 1.387, C12 1.388, H19 1.080
C12: C3 1.396, C11 1.388, H20 1.079

Double bond: N8=O9
Aromatic bonds: C3:C4, C3:C12, C4:C5, C5:C6, C6:C11, C11:C12

## C=C(C)[C@H]1O[C@@H]1c1ccccc1

{"atoms": ["C", "C", "C", "C", "O", "C", "C", "C", "C", "C", "C", "C", "H", "H", "H", "H", "H", "H", "H", "H", "H", "H", "H", "H"],
 "positions": [[1.549, 0.684, -3.217], [0.378, 0.53, -2.599], [-0.899, 1.168, -3.055], [0.261, -0.296, -1.372], [1.446, -0.89, -0.854], [0.834, 0.146, -0.084], [0.242, -0.237, 1.219], [-0.032, 0.747, 2.166], [-0.616, 0.409, 3.382], [-0.922, -0.918, 3.661], [-0.64, -1.904, 2.721], [-0.061, -1.568, 1.504], [1.63, 1.301, -4.1], [2.435, 0.189, -2.848], [-1.324, 1.794, -2.27], [-0.734, 1.782, -3.937], [-1.646, 0.409, -3.298], [-0.616, -0.936, -1.308], [1.38, 1.084, -0.102], [0.215, 1.779, 1.952], [-0.823, 1.18, 4.111], [-1.368, -1.182, 4.609], [-0.864, -2.939, 2.941], [0.181, -2.33, 0.776]]}

Bonds of each atom but hydrogen, with their lengths:
C1: C2 1.333, H13 1.080, H14 1.080
C2: C1 1.333, C3 1.499, C4 1.484
C3: C2 1.499, H15 1.090, H16 1.087, H17 1.092
C4: C2 1.484, O5 1.423, C6 1.477, H18 1.088
O5: C4 1.423, C6 1.429
C6: C4 1.477, O5 1.429, C7 1.482, H19 1.085
C7: C6 1.482, C8 1.393, C12 1.394
C8: C7 1.393, C9 1.391, H20 1.083
C9: C8 1.391, C10 1.390, H21 1.081
C10: C9 1.390, C11 1.391, H22 1.080
C11: C10 1.391, C12 1.389, H23 1.082
C12: C7 1.394, C11 1.389, H24 1.081

Double bond: C1=C2
Aromatic bonds: C7:C8, C7:C12, C8:C9, C9:C10, C10:C11, C11:C12

## C[S@](=O)[C@@H](Cl)COC(F)(F)F

{"atoms": ["C", "S", "O", "C", "Cl", "C", "O", "C", "F", "F", "F", "H", "H", "H", "H", "H", "H"],
 "positions": [[0.694, 0.816, -1.942], [0.448, -0.96, -1.972], [-1.004, -1.195, -2.156], [0.734, -1.371, -0.203], [2.399, -1.005, 0.259], [-0.298, -0.818, 0.748], [-0.062, 0.579, 0.94], [-0.853, 1.158, 1.855], [-0.529, 2.435, 1.929], [-0.713, 0.614, 3.068], [-2.148, 1.067, 1.54], [-0.122, 1.275, -1.393], [0.68, 1.125, -2.984], [1.656, 1.049, -1.491], [0.625, -2.454, -0.204], [-0.223, -1.336, 1.702], [-1.282, -0.977, 0.303]]}

Bonds of each atom but hydrogen, with their lengths:
C1: S2 1.793, H12 1.085, H13 1.087, H14 1.088
S2: C1 1.793, O3 1.482, C4 1.838
O3: S2 1.482
C4: S2 1.838, Cl5 1.766, C6 1.508, H15 1.088
Cl5: C4 1.766
C6: C4 1.508, O7 1.430, H16 1.088, H17 1.092
O7: C6 1.430, C8 1.341
C8: O7 1.341, F9 1.320, F10 1.337, F11 1.336
F9: C8 1.320
F10: C8 1.337
F11: C8 1.336

Double bond: S2=O3